# Computed enthalpies of homolysis (isolated molecules, 298.15 K, from a machine-learned potential, ±0.5 kcal/mol)

## N#CCCC(=S)OCF

bond	radicals formed	enthalpy of homolysis (kcal/mol)
C-C	[C]#N + [CH2]CC(=S)OCF	120.0
C-C	[CH2]C#N + [CH2]C(=S)OCF	69.7
C-C	[CH2]CC#N + FCO[C]=S	90.1
C-O	N#CCC[C]=S + [O]CF	88.7
C-O	N#CCCC([O])=S + [CH2]F	67.4
C-F	[CH2]OC(=S)CCC#N + [F]	113.0
C-H	N#C[CH]CC(=S)OCF + [H]	93.9
C-H	N#CC[CH]C(=S)OCF + [H]	88.2
C-H	N#CCCC(=S)O[CH]F + [H]	101.2

## O=C(O)COC(=S)CS

bond	radicals formed	enthalpy of homolysis (kcal/mol)
C-O	O=[C]COC(=S)CS + [OH]	109.1
C-C	O=[C]O + [CH2]OC(=S)CS	89.0
C-O	[CH2]C(=O)O + [O]C(=S)CS	58.4
C-O	[O]CC(=O)O + S=[C]CS	96.5
C-C	O=C(O)CO[C]=S + [CH2]S	84.2
C-S	[CH2]C(=S)OCC(=O)O + [SH]	62.8
O-H	[O]C(=O)COC(=S)CS + [H]	111.7
C-H	O=C(O)[CH]OC(=S)CS + [H]	93.1
C-H	O=C(O)COC(=S)[CH]S + [H]	80.2
S-H	O=C(O)COC(=S)C[S] + [H]	87.7

## OCC(=S)OCBr

bond	radicals formed	enthalpy of homolysis (kcal/mol)
C-O	[OH] + [CH2]C(=S)OCBr	83.1
C-C	[CH2]O + S=[C]OCBr	88.7
C-O	OC[C]=S + [O]CBr	92.0
C-O	[O]C(=S)CO + [CH2]Br	62.6
C-Br	[CH2]OC(=S)CO + [Br]	67.2
O-H	[O]CC(=S)OCBr + [H]	109.2
C-H	O[CH]C(=S)OCBr + [H]	76.1
C-H	OCC(=S)O[CH]Br + [H]	99.5

## OCCCOC(=S)CF

bond	radicals formed	enthalpy of homolysis (kcal/mol)
C-O	[OH] + [CH2]CCOC(=S)CF	95.3
C-C	[CH2]O + [CH2]COC(=S)CF	88.8
C-C	[CH2]CO + [CH2]OC(=S)CF	91.5
C-O	[CH2]CCO + [O]C(=S)CF	66.0
C-O	[O]CCCO + FC[C]=S	93.7
C-C	OCCCO[C]=S + [CH2]F	88.5
C-F	[CH2]C(=S)OCCCO + [F]	99.8
O-H	[O]CCCOC(=S)CF + [H]	105.5
C-H	O[CH]CCOC(=S)CF + [H]	94.0
C-H	OC[CH]COC(=S)CF + [H]	100.7
C-H	OCC[CH]OC(=S)CF + [H]	98.1
C-H	OCCCOC(=S)[CH]F + [H]	86.4

## OCCOC(=S)CBr

bond	radicals formed	enthalpy of homolysis (kcal/mol)
C-O	[OH] + [CH2]COC(=S)CBr	95.7
C-C	[CH2]O + [CH2]OC(=S)CBr	87.6
C-O	[CH2]CO + [O]C(=S)CBr	65.1
C-O	[O]CCO + S=[C]CBr	96.2
C-C	OCCO[C]=S + [CH2]Br	87.0
C-Br	[CH2]C(=S)OCCO + [Br]	57.7
O-H	[O]CCOC(=S)CBr + [H]	107.2
C-H	O[CH]COC(=S)CBr + [H]	95.4
C-H	OC[CH]OC(=S)CBr + [H]	99.2
C-H	OCCOC(=S)[CH]Br + [H]	86.8

## C#CCC(C)CC#C

bond	radicals formed	enthalpy of homolysis (kcal/mol)
C-C	[C]#C + C#CCC([CH2])C	126.0
C-C	C#C[CH2] + C#CC[CH]C	79.1
C-C	C#CC[CH]CC#C + [CH3]	91.7
C-H	[C]#CCC(C)CC#C + [H]	133.0
C-H	C#C[CH]C(C)CC#C + [H]	90.0
C-H	C#CC[C](C)CC#C + [H]	99.2
C-H	C#CCC([CH2])CC#C + [H]	102.3